Conformers of CSC(=O)CCC(=O)C(C)(C)C (computed, gas phase, atoms numbered as in the SMILES, hydrogens last, from a machine-learned potential, ±0.1 kcal/mol)

conformer: shape | relative energy (kcal/mol)
1: C1-S2-C3-O4 1°; S2-C3-C5-C6 -165°; C3-C5-C6-C7 65°; C5-C6-C7-O8 19°; C6-C7-C9-C10 76° | 0.00
2: C1-S2-C3-O4 -2°; S2-C3-C5-C6 161°; C3-C5-C6-C7 -65°; C5-C6-C7-O8 -17°; C6-C7-C9-C10 42° | 0.02
3: C1-S2-C3-O4 0°; S2-C3-C5-C6 179°; C3-C5-C6-C7 -180°; C5-C6-C7-O8 9°; C6-C7-C9-C10 -44° | 1.50